Isomers of C5H12N2 (computed, gas phase, 298.15 K, from a machine-learned potential, ±0.17 kcal/mol):

isomer: relative enthalpy (kcal/mol)
CN[C@H]1C[C@@H](N)C1: 0.0
CN[C@H]1C[C@H](N)C1: 0.5